Computed forces (±0.9 kJ/mol/Å), one bond to hydrogen stretched or pressed. Atoms in the order of the SMILES, hydrogens last

molecule	bond	relaxed length (Å)	length (Å)	force on H, away from its neighbour (kJ/mol/Å)	energy above the relaxed shape (kJ/mol)
CC(C)/C=C\OCC1CCC1	C9–H24	1.088	0.958	617.0	35.3
[SiH3][C@@H]1CCN1	C3–H10	1.086	1.303	-386.3	51.6